## Calculated isomers (isolated molecules, 298.15 K)

### C10H16O3 (±1 kJ/mol)

isomer: enthalpy above the lowest of these (kJ/mol)
- C=C[C@H](CC(C)=O)OC/C=C/OC: 0
- C=C[C@H](CC(C)=O)OC/C=C\OC: 9

### C13H24N4O2 (±3 kJ/mol)

- O=C(N[C@H]1CCCNC1)N[C@H]1CCC[C@@H]2NCO[C@H]21: 0
- O=C(NC1CCOCC1)[C@]12NCCCN[C@H]1CCN2: 62
- CO[C@H]1C[C@H]2[C@@H]3CNCN[C@@H]3C[C@H]2[C@@H](C(N)=O)CN1: 68
- N[C@H]1NC[C@]2([N+](=O)[O-])[C@H]3CCCCC[C@H]3CC[C@@H]2N1: 245
- CCC/C=C(\C)[C@](CCO)(COCC)c1nn[nH]n1: 247